**Isomers of C10H5F6N3O, calculated (isolated molecules, 298.15 K, from a machine-learned potential, ±1.3 kJ/mol)**

isomer                                relative enthalpy (kJ/mol)
O/N=C\C#Cc1ncc(C(F)(F)F)nc1CC(F)(F)F  0.0
O/N=C/C#Cc1ncc(C(F)(F)F)nc1CC(F)(F)F  5.2